Computed conformers (isolated molecules, atoms numbered as in the SMILES, hydrogens last, ±0.1 kcal/mol):

C#CCC(=O)c1cccc(Cc2ccccc2)c1

conformer: shape, energy above the lowest (kcal/mol)
1: C2-C3-C4-O5 -120°; C3-C4-C6-C7 -179°; C9-C10-C11-C12 133°; C10-C11-C12-C13 -62°, 0.00
2: C2-C3-C4-O5 115°; C3-C4-C6-C7 178°; C9-C10-C11-C12 144°; C10-C11-C12-C13 -75°, 0.38
3: C2-C3-C4-O5 115°; C3-C4-C6-C7 177°; C9-C10-C11-C12 128°; C10-C11-C12-C13 112°, 0.44
4: C2-C3-C4-O5 112°; C3-C4-C6-C7 1°; C9-C10-C11-C12 62°; C10-C11-C12-C13 -116°, 0.72
5: C2-C3-C4-O5 -113°; C3-C4-C6-C7 1°; C9-C10-C11-C12 63°; C10-C11-C12-C13 61°, 0.73

NS(=O)(=O)CSc1nnno1

1: H12-N1-S2-O3 -125°; N1-S2-C5-S6 -58°; S2-C5-S6-C7 99°; C5-S6-C7-N8 6°, 0.00
2: H12-N1-S2-O3 129°; N1-S2-C5-S6 -61°; S2-C5-S6-C7 -91°; C5-S6-C7-N8 -13°, 0.75
3: H12-N1-S2-O3 -137°; N1-S2-C5-S6 -173°; S2-C5-S6-C7 92°; C5-S6-C7-N8 12°, 1.16
4: H12-N1-S2-O3 -134°; N1-S2-C5-S6 56°; S2-C5-S6-C7 -89°; C5-S6-C7-N8 162°, 1.39
5: H12-N1-S2-O3 -8°; N1-S2-C5-S6 -62°; S2-C5-S6-C7 -79°; C5-S6-C7-N8 159°, 1.51

CCO[C@@H](OC)/C(=N/O)c1c(S(N)(=O)=O)cc(Cl)nc1C#N

1: C1-C2-O3-C4 -80°; C2-O3-C4-O5 86°; O3-C4-O5-C6 -165°; O3-C4-C7-N8 146°; C7-N8-O9-H32 178°; hydrogen bond N13-H···O5 1.93 Å, 0.00
2: C1-C2-O3-C4 176°; C2-O3-C4-O5 66°; O3-C4-O5-C6 55°; O3-C4-C7-N8 -149°; C7-N8-O9-H32 -175°, 1.65
3: C1-C2-O3-C4 173°; C2-O3-C4-O5 -56°; O3-C4-O5-C6 -66°; O3-C4-C7-N8 26°; C7-N8-O9-H32 175°, 1.94

CCO[C@@H](OC)/C(=N\O)c1c(S(N)(=O)=O)cc(Cl)nc1C#N

1: C1-C2-O3-C4 176°; C2-O3-C4-O5 77°; O3-C4-O5-C6 -167°; O3-C4-C7-N8 144°; C7-N8-O9-H32 -177°; hydrogen bond N13-H···O5 1.88 Å, 0.00
2: C1-C2-O3-C4 -91°; C2-O3-C4-O5 75°; O3-C4-O5-C6 58°; O3-C4-C7-N8 -167°; C7-N8-O9-H32 8°; hydrogen bond O9-H···O5 1.78 Å; hydrogen bond N13-H···N8 2.25 Å, 2.94
3: C1-C2-O3-C4 165°; C2-O3-C4-O5 -67°; O3-C4-O5-C6 -69°; O3-C4-C7-N8 51°; C7-N8-O9-H32 177°; hydrogen bond N13-H···N8 2.10 Å, 3.13
4: C1-C2-O3-C4 74°; C2-O3-C4-O5 73°; O3-C4-O5-C6 -116°; O3-C4-C7-N8 84°; C7-N8-O9-H32 179°; hydrogen bond N13-H···O3 1.85 Å, 3.40
5: C1-C2-O3-C4 -172°; C2-O3-C4-O5 167°; O3-C4-O5-C6 -74°; O3-C4-C7-N8 97°; C7-N8-O9-H32 -177°, 4.69